Bond strengths, computed (gas phase, 298.15 K, machine-learned potential, ±0.4 kcal/mol)

C#CC=NN

bond: radicals formed | bond dissociation enthalpy (kcal/mol)
C-C: [C]#C + [CH]=NN | 130.4
C-H: [C]#CC=NN + hydrogen atom ([H]) | 123.5
C-H: C#C[C]=NN + hydrogen atom ([H]) | 100.5
N-H: C#CC=N[NH] + hydrogen atom ([H]) | 90.2
N-N: C#CC=[N] + amino radical ([NH2]) | 68.1

CC#CC=NN

C-C: [C]#CC + [CH]=NN | 130.6
C-C: methyl radical ([CH3]) + [C]#CC=NN | 116.6
C-H: CC#C[C]=NN + hydrogen atom ([H]) | 100.0
N-H: CC#CC=N[NH] + hydrogen atom ([H]) | 89.4
C-H: [CH2]C#CC=NN + hydrogen atom ([H]) | 87.2
N-N: CC#CC=[N] + amino radical ([NH2]) | 67.4

CC(=O)CC=NN

C-H: CC(=O)C[C]=NN + hydrogen atom ([H]) | 102.2
C-H: [CH2]C(=O)CC=NN + hydrogen atom ([H]) | 96.9
N-H: CC(=O)CC=N[NH] + hydrogen atom ([H]) | 91.3
C-C: [CH2]C(C)=O + [CH]=NN | 88.0
C-C: methyl radical ([CH3]) + NN=CC[C]=O | 85.5
C-H: CC(=O)[CH]C=NN + hydrogen atom ([H]) | 81.6
C-C: acetyl radical (C[C]=O) + [CH2]C=NN | 67.4
N-N: CC(=O)CC=[N] + amino radical ([NH2]) | 63.1

CC(C)(C)C=NN

C-H: [CH2]C(C)(C)C=NN + hydrogen atom ([H]) | 102.2
C-H: CC(C)(C)[C]=NN + hydrogen atom ([H]) | 100.5
C-C: tert-butyl radical (C[C](C)C) + [CH]=NN | 90.3
N-H: CC(C)(C)C=N[NH] + hydrogen atom ([H]) | 89.9
C-C: methyl radical ([CH3]) + C[C](C)C=NN | 70.6
N-N: CC(C)(C)C=[N] + amino radical ([NH2]) | 61.0

CCC=NN

C-H: [CH2]CC=NN + hydrogen atom ([H]) | 101.7
C-H: CC[C]=NN + hydrogen atom ([H]) | 100.3
C-C: ethyl radical ([CH2]C) + [CH]=NN | 92.5
N-H: CCC=N[NH] + hydrogen atom ([H]) | 89.6
C-H: C[CH]C=NN + hydrogen atom ([H]) | 82.7
C-C: methyl radical ([CH3]) + [CH2]C=NN | 73.0
N-N: CCC=[N] + amino radical ([NH2]) | 61.2

COC(=O)C=NN

C-H: COC(=O)[C]=NN + hydrogen atom ([H]) | 107.5
C-O: methoxy radical (C[O]) + NN=C[C]=O | 101.0
C-H: [CH2]OC(=O)C=NN + hydrogen atom ([H]) | 99.0
C-C: CO[C]=O + [CH]=NN | 98.4
N-H: COC(=O)C=N[NH] + hydrogen atom ([H]) | 94.7
C-O: methyl radical ([CH3]) + NN=CC([O])=O | 90.6
N-N: COC(=O)C=[N] + amino radical ([NH2]) | 69.1

COC=NN

C-H: CO[C]=NN + hydrogen atom ([H]) | 105.4
C-H: [CH2]OC=NN + hydrogen atom ([H]) | 97.6
C-O: methoxy radical (C[O]) + [CH]=NN | 95.9
N-H: COC=N[NH] + hydrogen atom ([H]) | 86.0
N-N: COC=[N] + amino radical ([NH2]) | 64.1
C-O: methyl radical ([CH3]) + NN=C[O] | 49.6

COCC=NN

C-H: COC[C]=NN + hydrogen atom ([H]) | 101.8
C-H: [CH2]OCC=NN + hydrogen atom ([H]) | 96.2
N-H: COCC=N[NH] + hydrogen atom ([H]) | 90.9
C-C: [CH2]OC + [CH]=NN | 89.0
C-O: methyl radical ([CH3]) + NN=CC[O] | 83.7
C-H: CO[CH]C=NN + hydrogen atom ([H]) | 80.3
C-O: methoxy radical (C[O]) + [CH2]C=NN | 68.1
N-N: COCC=[N] + amino radical ([NH2]) | 62.3